Tautomers (computed, gas phase, 298.15 K, ±0.016 eV)

tautomer A: tautomer B, ΔH (A to B) (eV), ΔG (A to B) (eV), B at equilibrium (%)
O=C(O)C1=COCC1=S: O=C(O)c1cocc1S, -0.228, -0.251, >99
O=CC1=COCC1=O: O=Cc1cocc1O, -0.009, 0.026, 26
OCC1=COCC1=S: OCc1cocc1S, -0.160, -0.176, >99